**Conformers, computed (gas phase, atoms numbered as in the SMILES, hydrogens last, ±0.1 kcal/mol)**

C[C@H](C(=O)O)[C@H]1C[C@H](C(F)F)NS1:

{"conformer": "1", "shape": "C1-C2-C3-O4 -96°; C2-C3-O5-H18 -177°; C1-C2-C6-C7 -175°; C7-C8-C9-F10 -59°", "delta_e_kcal_per_mol": 0.00}
{"conformer": "2", "shape": "C1-C2-C3-O4 -68°; C2-C3-O5-H18 -179°; C1-C2-C6-C7 65°; C7-C8-C9-F10 -61°", "delta_e_kcal_per_mol": 0.54}
{"conformer": "3", "shape": "C1-C2-C3-O4 -122°; C2-C3-O5-H18 -180°; C1-C2-C6-C7 -54°; C7-C8-C9-F10 -59°", "delta_e_kcal_per_mol": 0.66}
{"conformer": "4", "shape": "C1-C2-C3-O4 -10°; C2-C3-O5-H18 9°; C1-C2-C6-C7 79°; C7-C8-C9-F10 -61°", "delta_e_kcal_per_mol": 2.20}
{"conformer": "5", "shape": "C1-C2-C3-O4 -102°; C2-C3-O5-H18 -178°; C1-C2-C6-C7 -174°; C7-C8-C9-F10 70°", "delta_e_kcal_per_mol": 3.10}

C[C@H](C(=O)O)[C@H]1C[C@@H](C(F)F)NS1:

{"conformer": "1", "shape": "C1-C2-C3-O4 -106°; C2-C3-O5-H18 -178°; C1-C2-C6-C7 60°; C7-C8-C9-F10 -58°; hydrogen bond N12-H···O4 2.24 Å", "delta_e_kcal_per_mol": 0.00}
{"conformer": "2", "shape": "C1-C2-C3-O4 -100°; C2-C3-O5-H18 -177°; C1-C2-C6-C7 180°; C7-C8-C9-F10 -58°", "delta_e_kcal_per_mol": 0.12}
{"conformer": "3", "shape": "C1-C2-C3-O4 110°; C2-C3-O5-H18 179°; C1-C2-C6-C7 177°; C7-C8-C9-F10 -59°", "delta_e_kcal_per_mol": 0.80}
{"conformer": "4", "shape": "C1-C2-C3-O4 -102°; C2-C3-O5-H18 -178°; C1-C2-C6-C7 -175°; C7-C8-C9-F10 -52°", "delta_e_kcal_per_mol": 1.05}
{"conformer": "5", "shape": "C1-C2-C3-O4 -103°; C2-C3-O5-H18 -178°; C1-C2-C6-C7 -174°; C7-C8-C9-F10 56°", "delta_e_kcal_per_mol": 1.81}

C[C@H](C(=O)O)[C@@H]1C[C@@H](C(F)F)NS1:

{"conformer": "1", "shape": "C1-C2-C3-O4 -41°; C2-C3-O5-H18 -180°; C1-C2-C6-C7 176°; C7-C8-C9-F10 -170°; hydrogen bond N12-H···O4 2.28 Å", "delta_e_kcal_per_mol": 0.00}
{"conformer": "2", "shape": "C1-C2-C3-O4 -81°; C2-C3-O5-H18 -178°; C1-C2-C6-C7 -65°; C7-C8-C9-F10 -53°", "delta_e_kcal_per_mol": 0.15}
{"conformer": "3", "shape": "C1-C2-C3-O4 -115°; C2-C3-O5-H18 -180°; C1-C2-C6-C7 49°; C7-C8-C9-F10 67°", "delta_e_kcal_per_mol": 1.20}
{"conformer": "4", "shape": "C1-C2-C3-O4 -113°; C2-C3-O5-H18 -180°; C1-C2-C6-C7 -63°; C7-C8-C9-F10 178°", "delta_e_kcal_per_mol": 2.56}
{"conformer": "5", "shape": "C1-C2-C3-O4 -117°; C2-C3-O5-H18 -179°; C1-C2-C6-C7 49°; C7-C8-C9-F10 -64°", "delta_e_kcal_per_mol": 3.72}

C[C@H](C(=O)O[C@]12CCNC[C@H]1CCO2)c1nncn1B(O)O:

{"conformer": "1", "shape": "C1-C2-C3-O4 151°; C2-C3-O5-C6 -161°; C3-O5-C6-C7 -69°; C1-C2-C15-N16 26°; C18-N19-B20-O21 -21°; hydrogen bond O22-H···O4 1.73 Å", "delta_e_kcal_per_mol": 0.00}
{"conformer": "2", "shape": "C1-C2-C3-O4 139°; C2-C3-O5-C6 -158°; C3-O5-C6-C7 -69°; C1-C2-C15-N16 26°; C18-N19-B20-O21 -159°; O5 on C6 equatorial; O14 on C6 axial; C12 on C11 equatorial", "delta_e_kcal_per_mol": 3.36}
{"conformer": "3", "shape": "C1-C2-C3-O4 28°; C2-C3-O5-C6 -168°; C3-O5-C6-C7 -61°; C1-C2-C15-N16 -108°; C18-N19-B20-O21 0°; O5 on C6 equatorial; O14 on C6 axial; C12 on C11 equatorial", "delta_e_kcal_per_mol": 3.45}
{"conformer": "4", "shape": "C1-C2-C3-O4 -92°; C2-C3-O5-C6 167°; C3-O5-C6-C7 -172°; C1-C2-C15-N16 -7°; C18-N19-B20-O21 16°; hydrogen bond O22-H···O14 1.95 Å", "delta_e_kcal_per_mol": 5.14}

C[C@H](C(=O)O[C@@]12CCNC[C@@H]1CCO2)c1nncn1B(O)O:

{"conformer": "1", "shape": "C1-C2-C3-O4 155°; C2-C3-O5-C6 178°; C3-O5-C6-C7 62°; C1-C2-C15-N16 25°; C18-N19-B20-O21 161°; O5 on C6 equatorial; O14 on C6 axial; C12 on C11 equatorial; hydrogen bond O21-H···O4 1.71 Å", "delta_e_kcal_per_mol": 0.00}
{"conformer": "2", "shape": "C1-C2-C3-O4 2°; C2-C3-O5-C6 164°; C3-O5-C6-C7 71°; C1-C2-C15-N16 37°; C18-N19-B20-O21 149°; O5 on C6 equatorial; O14 on C6 axial; C12 on C11 equatorial", "delta_e_kcal_per_mol": 1.71}
{"conformer": "3", "shape": "C1-C2-C3-O4 60°; C2-C3-O5-C6 169°; C3-O5-C6-C7 64°; C1-C2-C15-N16 22°; C18-N19-B20-O21 -132°; hydrogen bond O22-H···N9 1.87 Å", "delta_e_kcal_per_mol": 7.76}
{"conformer": "4", "shape": "C1-C2-C3-O4 -143°; C2-C3-O5-C6 179°; C3-O5-C6-C7 -67°; C1-C2-C15-N16 -104°; C18-N19-B20-O21 -9°; O5 on C6 equatorial; O14 on C6 axial; C12 on C11 equatorial", "delta_e_kcal_per_mol": 8.14}
{"conformer": "5", "shape": "C1-C2-C3-O4 24°; C2-C3-O5-C6 -176°; C3-O5-C6-C7 -180°; C1-C2-C15-N16 -101°; C18-N19-B20-O21 -20°; hydrogen bond O21-H···N9 1.89 Å", "delta_e_kcal_per_mol": 9.49}

C[C@H](C(=O)O[C@H]1CCC[C@@H]2CSCC[C@H]21)c1cnco1:

{"conformer": "1", "shape": "C1-C2-C3-O4 5°; C2-C3-O5-C6 178°; C3-O5-C6-C7 85°; C1-C2-C16-C17 -112°", "delta_e_kcal_per_mol": 0.00}
{"conformer": "2", "shape": "C1-C2-C3-O4 142°; C2-C3-O5-C6 -174°; C3-O5-C6-C7 83°; C1-C2-C16-C17 -127°", "delta_e_kcal_per_mol": 1.49}
{"conformer": "3", "shape": "C1-C2-C3-O4 -92°; C2-C3-O5-C6 -175°; C3-O5-C6-C7 82°; C1-C2-C16-C17 112°", "delta_e_kcal_per_mol": 1.68}
{"conformer": "4", "shape": "C1-C2-C3-O4 -12°; C2-C3-O5-C6 175°; C3-O5-C6-C7 134°; C1-C2-C16-C17 -126°", "delta_e_kcal_per_mol": 2.65}